Proton affinities, calculated (gas phase, 298.15 K, ±0.5 kcal/mol)

CC(C)C1CCN([N+](=O)[O-])C1

ion formed: atom, proton affinity (kcal/mol)
CC(C)C1CC[NH+]([N+](=O)[O-])C1: N, 198.7

CS(=O)(=O)C(CCO)c1ccccc1

CS(=O)(=[OH+])C(CCO)c1ccccc1: O, 211.1

C=CCC(C)N

C=CCC(C)[NH3+]: N, 223.9

C=Cc1cccc2cc(C(=O)OC)[nH]c12

C=Cc1cccc2cc(C(=[OH+])OC)[nH]c12: O, 205.9
C=Cc1cccc2cc(C(=O)[OH+]C)[nH]c12: O, 182.8

CC1CCN(C(C)(C)C)C(=O)C1

CC1CCN(C(C)(C)C)C(=[OH+])C1: O, 225.3

COC(C)=NCCCO

COC(C)=[NH+]CCCO: N, 236.9
C[OH+]C(C)=NCCCO: O, 200.5

CSc1cncc(N)c1

CSc1c[nH+]cc(N)c1: N, 230.1
CSc1cncc([NH3+])c1: N, 205.7
C[SH+]c1cncc(N)c1: S, 199.5

NCC1(N)CSC(Br)S1

NC1(C[NH3+])CSC(Br)S1: N, 221.6
NCC1([NH3+])CSC(Br)S1: N, 221.5